## Conformers (computed, gas phase, atoms numbered as in the SMILES, hydrogens last, machine-learned potential, ±0.004 eV)

### O=C(O)CC[C@H](O)Cl

conformer	shape	ΔE (eV)
1	O1-C2-O3-H9 2°; O1-C2-C4-C5 18°; C2-C4-C5-C6 -67°; C4-C5-C6-O7 78°; C5-C6-O7-H15 -40°; hydrogen bond O7-H···O1 1.79 Å	0.000
2	O1-C2-O3-H9 -1°; O1-C2-C4-C5 -2°; C2-C4-C5-C6 82°; C4-C5-C6-O7 -52°; C5-C6-O7-H15 -36°; hydrogen bond O7-H···O1 2.05 Å	0.041
3	O1-C2-O3-H9 0°; O1-C2-C4-C5 0°; C2-C4-C5-C6 66°; C4-C5-C6-O7 179°; C5-C6-O7-H15 175°	0.062
4	O1-C2-O3-H9 0°; O1-C2-C4-C5 -1°; C2-C4-C5-C6 -68°; C4-C5-C6-O7 -58°; C5-C6-O7-H15 177°	0.068
5	O1-C2-O3-H9 0°; O1-C2-C4-C5 -3°; C2-C4-C5-C6 -179°; C4-C5-C6-O7 57°; C5-C6-O7-H15 177°	0.085

### N=C(CN)OCC1CCC1

conformer	shape	ΔE (eV)
1	N1-C2-C3-N4 10°; C2-C3-N4-H14 -159°; N1-C2-O5-C6 1°; C2-O5-C6-C7 177°; O5-C6-C7-C8 -174°; hydrogen bond N1-H···N4 2.28 Å	0.000
2	N1-C2-C3-N4 -11°; C2-C3-N4-H14 -82°; N1-C2-O5-C6 -3°; C2-O5-C6-C7 -81°; O5-C6-C7-C8 -66°; hydrogen bond N1-H···N4 2.27 Å	0.010
3	N1-C2-C3-N4 -9°; C2-C3-N4-H14 -83°; N1-C2-O5-C6 0°; C2-O5-C6-C7 83°; O5-C6-C7-C8 65°; hydrogen bond N1-H···N4 2.27 Å	0.010
4	N1-C2-C3-N4 -11°; C2-C3-N4-H14 -80°; N1-C2-O5-C6 -2°; C2-O5-C6-C7 -179°; O5-C6-C7-C8 72°; hydrogen bond N1-H···N4 2.28 Å	0.015
5	N1-C2-C3-N4 -10°; C2-C3-N4-H14 160°; N1-C2-O5-C6 0°; C2-O5-C6-C7 178°; O5-C6-C7-C8 -168°; hydrogen bond N1-H···N4 2.28 Å	0.015